## Geometry and vibrations, computed (gas phase, Å, at the energy minimum)

### C[C@H](Oc1ccccc1)B(O)O, C8H11BO3

Harmonic vibrations (cm^-1): 39, 54, 78, 121, 192, 210, 231, 265, 312, 382, 420, 454, 497, 519, 558, 597, 622, 662, 666, 703, 764, 789, 819, 834, 900, 936, 978, 996, 1013, 1021, 1030, 1050, 1061, 1092, 1106, 1137, 1171, 1194, 1264, 1292, 1326, 1343, 1358, 1408, 1425, 1458, 1490, 1501, 1517, 1532, 1637, 1651, 3019, 3045, 3123, 3132, 3184, 3191, 3202, 3212, 3222, 3817, 3860
Zero-point energy: 116.8 kcal/mol
Entropy at 298.15 K (vibrations below 60 cm^-1 counted as 60): 442.6 J/(mol K)
Rotational constants (GHz): 2.373, 0.470, 0.418

23
C8H11BO3
C -0.4663 -0.4840 -0.5905
H -0.2036 -2.5430 -1.0930
H 4.2653 1.1516 1.9451
H 1.0015 1.5124 0.2119
C -2.4169 0.5808 -1.5091
C 1.1265 0.6305 0.8490
C -1.9855 -1.7279 -1.9873
H -2.2585 -2.6554 -2.4703
O 0.6964 -0.5336 0.1212
H 0.6959 1.6824 2.6698
H 0.4637 -0.0640 2.7799
H -3.6851 -0.6397 -2.7361
H 2.7269 -1.2014 0.1165
C -0.8346 -1.6748 -1.2187
C -2.7866 -0.5980 -2.1383
C -1.2608 0.6498 -0.7327
H -3.0299 1.4648 -1.6147
H -1.0013 1.5789 -0.2505
O 3.3397 -0.6451 0.6070
B 2.6778 0.4261 1.1100
H -0.7308 0.9275 1.9423
C 0.3333 0.8051 2.1363
O 3.3328 1.3568 1.8522

### C[C@H](Oc1ccccc1)S(C)(=O)=O, C9H12O3S

Harmonic vibrations (cm^-1): 29, 41, 72, 141, 171, 191, 212, 235, 251, 279, 313, 350, 413, 421, 453, 484, 514, 531, 597, 623, 677, 704, 768, 799, 817, 841, 916, 952, 970, 975, 983, 1001, 1019, 1047, 1052, 1103, 1126, 1142, 1170, 1177, 1196, 1263, 1302, 1322, 1346, 1352, 1362, 1372, 1414, 1458, 1466, 1491, 1496, 1505, 1531, 1640, 1648, 3058, 3060, 3067, 3138, 3160, 3172, 3186, 3186, 3194, 3206, 3213, 3222
Zero-point energy: 125.2 kcal/mol
Entropy at 298.15 K (vibrations below 60 cm^-1 counted as 60): 467.3 J/(mol K)
Rotational constants (GHz): 1.606, 0.416, 0.378

25
C9H12O3S
S -0.4208 1.5982 -1.8188
H -0.8140 -1.1332 4.6739
C -0.0682 -0.6256 0.9251
H 2.7163 -0.2939 -1.2448
O -1.4385 1.9699 -0.8784
H -1.9460 1.0057 -3.4392
H -0.5374 1.4472 1.2620
C -0.2698 -2.0817 2.8235
C 0.0022 -1.9012 1.4750
O 0.2910 2.6116 -2.5435
C -1.1326 0.4611 -2.9656
H 1.6091 -0.5027 -2.6003
C -0.6049 -0.9932 3.6236
C -0.6790 0.2730 3.0586
H 0.2733 -2.7302 0.8374
H -1.5112 -0.3968 -2.4185
H -0.9586 1.1215 3.6667
C 0.8137 0.6050 -0.9401
H -0.3883 0.1762 -3.7026
H 2.3847 1.0720 -2.3315
H 1.1525 1.2729 -0.1440
C 1.9558 0.2004 -1.8452
O 0.2021 -0.5528 -0.4270
C -0.4200 0.4696 1.7037
H -0.2117 -3.0729 3.2502